# Tautomers, calculated (isolated molecules, 298.15 K, machine-learned potential, ±0.5 kcal/mol)

{"tautomer_a": "COC1C=CC=CC1=O", "tautomer_b": "COc1ccccc1O", "delta_h_a_to_b_kcal_per_mol": -26.2, "delta_g_a_to_b_kcal_per_mol": -25.5}
{"tautomer_a": "COC1C=CC=CC1=O", "tautomer_b": "COC1=CC=CCC1=O", "delta_h_a_to_b_kcal_per_mol": -6.1, "delta_g_a_to_b_kcal_per_mol": -6.2}
{"tautomer_a": "COc1ccc(C2C=CC=CC2=O)cc1", "tautomer_b": "COc1ccc(C2=CC=CCC2=O)cc1", "delta_h_a_to_b_kcal_per_mol": -3.7, "delta_g_a_to_b_kcal_per_mol": -4.0}
{"tautomer_a": "COc1ccc(C2C=CC=CC2=O)cc1", "tautomer_b": "COc1ccc(-c2ccccc2O)cc1", "delta_h_a_to_b_kcal_per_mol": -22.9, "delta_g_a_to_b_kcal_per_mol": -22.3}